Enthalpies of isomers, calculated (isolated molecules, 298.15 K)

C11H16 (±0.2 kcal/mol)

isomer: relative enthalpy (kcal/mol)
C=CC/C=C/C=C\C=C/CC: 2.8
C=CC/C=C/C=C\C=C\CC: 1.4
C=CC/C=C/C=C/C=C\CC: 1.2
C=CC/C=C/C=C/C=C/CC: 0.0

C11H15NO (±0.2 kcal/mol)

CC(C)(C)c1ccccc1/C=N/O: 0.0
CC(C)(C)c1ccccc1/C=N\O: 1.8

C4H9BN4O2 (±0.5 kcal/mol)

C[C@H](CB(O)O)n1ncnn1: 19.1
NNCn1cnc(B(O)O)c1: 16.4
CN(CB(O)O)c1cnn[nH]1: 34.3
CN(Cn1nccn1)B(O)O: 0.0

C13H19FN2O3 (±0.3 kcal/mol)

C[C@H](c1cocc1[C@H](O)F)[C@@H]1C[C@@H]2CNCO[C@H]2N1: 5.4
C[C@H](c1cocc1[C@@H](O)F)[C@H]1C[C@H]2CNCO[C@H]2N1: 2.2
C[C@H](c1cocc1[C@H](O)F)[C@H]1C[C@H]2CNCO[C@@H]2N1: 0.0
C[C@H](c1cocc1[C@@H](O)F)[C@H]1C[C@H]2CNCO[C@@H]2N1: 1.0

C12H22N3O3PS (±0.9 kcal/mol)

CC(=O)NC[C@H](CCCO)COC[P@@](C)c1cnns1: 22.6
CO[C@H]1Cc2[nH]cnc2CCC[C@H]1S(=O)(=O)NP(C)C: 0.0

C8H10F3NO (±0.2 kcal/mol)

FC(F)(F)O/C=C\C=N\C1CCC1: 0.2
FC(F)(F)O/C=C/C=N/C1CCC1: 0.0
FC(F)(F)O/C=C\C=N/C1CCC1: 4.1
FC(F)(F)O/C=C/C=N\C1CCC1: 3.4

C7H12O3 (±0.2 kcal/mol)

CC/C=C(\O)CC(=O)OC: 0.0
CC/C=C(/O)CC(=O)OC: 2.0

C10H10FNO3 (±0.7 kcal/mol)

O=C(O)[C@H](N[C@H]1CO1)c1ccc(F)cc1: 36.3
NCOC(=O)CC(=O)c1ccccc1F: 11.0
CC(=O)Oc1cccc(C(=O)NCF)c1: 0.0